## Calculated vibrations (isolated molecules, harmonic)

### C#Cc1cnc(NC)cn1, C7H7N3

Vibrational wavenumbers, cm⁻¹: 71, 118, 129, 154, 222, 240, 339, 402, 426, 464, 499, 566, 576, 619, 656, 672, 750, 789, 870, 907, 953, 1034, 1090, 1158, 1161, 1217, 1267, 1313, 1342, 1378, 1464, 1484, 1490, 1522, 1561, 1588, 1633, 2169, 3039, 3115, 3152, 3153, 3190, 3465, 3662
Zero-point energy: 341 kJ/mol
Entropy at 298.15 K (vibrations below 60 cm^-1 counted as 60): 394.9 J/(mol K)
Rotational constants (GHz): 4.968, 0.741, 0.648

### C#Cc1cnc(O[C@H]2[C@H](O)[C@H](C=O)N[C@H]2C(F)(F)F)c([N+](=O)[O-])n1, C12H9F3N4O5

Vibrational wavenumbers, cm⁻¹: 22, 26, 37, 42, 49, 76, 86, 91, 112, 118, 131, 154, 174, 188, 208, 261, 272, 281, 295, 326, 341, 362, 392, 395, 419, 457, 483, 508, 521, 531, 538, 574, 600, 628, 639, 650, 670, 684, 686, 727, 750, 771, 788, 799, 807, 810, 854, 881, 949, 958, 970, 1024, 1046, 1052, 1101, 1142, 1160, 1172, 1181, 1186, 1208, 1213, 1241, 1256, 1277, 1291, 1313, 1327, 1344, 1352, 1362, 1398, 1403, 1405, 1418, 1432, 1448, 1493, 1501, 1580, 1608, 1635, 1770, 2178, 3004, 3045, 3071, 3088, 3101, 3207, 3459, 3560, 3825
Zero-point energy: 580 kJ/mol
Entropy at 298.15 K (vibrations below 60 cm^-1 counted as 60): 642.3 J/(mol K)
Rotational constants (GHz): 0.366, 0.154, 0.151

### C#Cc1cnc(O[C@H]2[C@H](O)[C@H](C=O)N[C@@H]2C(F)(F)F)c([N+](=O)[O-])n1, C12H9F3N4O5

Vibrational wavenumbers, cm⁻¹: 14, 25, 35, 43, 47, 66, 70, 86, 109, 120, 130, 147, 179, 205, 230, 259, 261, 294, 313, 320, 367, 371, 393, 428, 456, 481, 499, 501, 524, 547, 568, 576, 593, 645, 655, 678, 687, 689, 704, 706, 714, 759, 786, 806, 809, 854, 867, 913, 944, 956, 970, 1031, 1045, 1076, 1122, 1123, 1160, 1168, 1174, 1198, 1208, 1235, 1256, 1266, 1282, 1296, 1304, 1320, 1328, 1337, 1341, 1402, 1405, 1414, 1427, 1432, 1444, 1491, 1496, 1580, 1614, 1636, 1784, 2180, 2995, 3024, 3041, 3055, 3078, 3208, 3458, 3494, 3741
Zero-point energy: 581 kJ/mol
Entropy at 298.15 K (vibrations below 60 cm^-1 counted as 60): 642.2 J/(mol K)
Rotational constants (GHz): 0.366, 0.152, 0.122

### C#Cc1cnc(S(=O)(=O)CC=C)c(C=C)c1/C=N\O, C13H12N2O3S

Vibrational wavenumbers, cm⁻¹: 18, 41, 52, 60, 80, 87, 116, 118, 134, 164, 186, 197, 220, 248, 258, 276, 300, 308, 361, 399, 404, 416, 461, 467, 486, 513, 524, 539, 574, 601, 618, 641, 649, 666, 670, 709, 775, 792, 839, 856, 883, 908, 942, 948, 951, 957, 959, 1000, 1017, 1020, 1093, 1106, 1163, 1217, 1224, 1232, 1264, 1273, 1291, 1325, 1327, 1339, 1368, 1369, 1389, 1429, 1464, 1465, 1471, 1580, 1592, 1678, 1693, 1701, 2172, 3058, 3151, 3154, 3158, 3182, 3186, 3187, 3192, 3246, 3253, 3460, 3839
Zero-point energy: 596 kJ/mol
Entropy at 298.15 K (vibrations below 60 cm^-1 counted as 60): 590.8 J/(mol K)
Rotational constants (GHz): 0.583, 0.252, 0.208

### C#Cc1cnc(S[C@H]2CCC[C@H]3C[C@H]4CCCS[C@]342)cn1, C17H20N2S2

Vibrational wavenumbers, cm⁻¹: 18, 36, 55, 71, 95, 136, 146, 158, 170, 194, 216, 249, 255, 279, 307, 316, 352, 364, 401, 405, 410, 423, 436, 468, 490, 527, 531, 552, 556, 604, 613, 637, 654, 661, 673, 702, 715, 772, 781, 829, 839, 853, 870, 874, 887, 922, 925, 940, 954, 957, 993, 1012, 1021, 1038, 1050, 1053, 1082, 1095, 1107, 1119, 1130, 1138, 1158, 1189, 1209, 1210, 1214, 1233, 1251, 1260, 1264, 1276, 1282, 1304, 1310, 1313, 1320, 1331, 1336, 1354, 1362, 1375, 1381, 1390, 1405, 1460, 1471, 1483, 1486, 1486, 1492, 1503, 1505, 1514, 1543, 1599, 2171, 3009, 3021, 3023, 3028, 3034, 3040, 3048, 3059, 3068, 3070, 3074, 3088, 3092, 3102, 3110, 3119, 3126, 3172, 3193, 3462
Zero-point energy: 888 kJ/mol
Entropy at 298.15 K (vibrations below 60 cm^-1 counted as 60): 578.8 J/(mol K)
Rotational constants (GHz): 0.501, 0.160, 0.147

### C#Cc1cnc(S[C@H]2CCC[C@H]3C[C@@H]4CCCS[C@@]432)cn1, C17H20N2S2

Vibrational wavenumbers, cm⁻¹: 21, 40, 45, 75, 90, 114, 142, 152, 165, 174, 214, 229, 248, 281, 301, 337, 341, 378, 396, 405, 412, 425, 426, 445, 456, 527, 528, 552, 587, 611, 636, 636, 654, 655, 673, 693, 768, 781, 808, 822, 840, 846, 885, 891, 909, 922, 924, 945, 954, 972, 974, 996, 1018, 1038, 1041, 1061, 1074, 1100, 1111, 1134, 1137, 1150, 1162, 1183, 1205, 1207, 1211, 1220, 1251, 1259, 1267, 1273, 1277, 1293, 1313, 1317, 1321, 1330, 1337, 1350, 1369, 1375, 1376, 1381, 1389, 1408, 1473, 1482, 1486, 1489, 1490, 1495, 1495, 1504, 1543, 1599, 2170, 3016, 3020, 3024, 3032, 3033, 3041, 3052, 3060, 3061, 3069, 3070, 3079, 3081, 3083, 3098, 3109, 3133, 3172, 3192, 3461
Zero-point energy: 887 kJ/mol
Entropy at 298.15 K (vibrations below 60 cm^-1 counted as 60): 582.8 J/(mol K)
Rotational constants (GHz): 0.558, 0.149, 0.132